Distorted molecules: calculated positions (Å) and forces (eV/Å, ±0.009); atoms in the order of the SMILES, hydrogens last

**C#CCc1c[nH]c2ccccc12**

Energy above the relaxed shape: 8.30 eV

{"atoms": ["C", "C", "C", "C", "C", "N", "C", "C", "C", "C", "C", "C", "H", "H", "H", "H", "H", "H", "H", "H", "H"],
 "positions": [[-0.15, -0.53, 3.7], [-0.83, -0.97, 2.65], [-1.15, -1.71, 1.36], [-1.08, -0.71, 0.31], [-2.21, -0.55, -0.54], [-1.79, 0.28, -1.48], [-0.19, 0.59, -1.37], [0.71, 1.39, -2.18], [1.98, 1.34, -1.77], [2.54, 0.63, -0.56], [1.5, -0.01, -0.04], [0.06, -0.02, -0.29], [0.04, 0.16, 4.76], [-2.04, -2.03, 1.53], [-0.42, -2.27, 1.27], [-3.17, -0.82, -0.48], [-2.0, 0.75, -2.36], [0.26, 1.86, -3.22], [2.9, 2.04, -2.2], [3.36, 0.91, -0.44], [1.95, -0.7, 0.87]],
 "forces": [[-3.31, 0.1, -1.97], [3.96, 1.96, 5.72], [1.02, 8.71, 2.89], [-2.04, -0.05, -2.6], [6.12, 1.6, 1.36], [4.82, 4.25, -4.75], [-6.4, 2.25, -4.86], [-3.43, -0.34, -2.45], [5.54, 2.7, 0.12], [-16.14, -1.0, -7.0], [1.47, -4.42, 6.8], [3.96, -3.54, 5.24], [-0.62, -2.48, -3.85], [-5.79, -2.97, 0.33], [5.93, -6.17, -0.81], [-3.14, -1.18, 0.41], [-1.69, -1.0, 0.79], [1.56, -0.94, 2.89], [-2.85, -1.64, 0.24], [12.9, 2.8, 3.08], [-1.88, 1.37, -1.56]]}

Bond to hydrogen, length, relaxed length, force on H away from its neighbour:
C1–H13 1.28 1.06 -4.62
C3–H14 0.96 1.09 6.41
C3–H15 0.92 1.09 8.50
C5–H16 1.00 1.08 3.36
N6–H17 1.02 1.00 -0.79
C8–H18 1.23 1.08 -3.38
C9–H19 1.23 1.08 -3.14
C10–H20 0.87 1.09 13.41
C11–H21 1.23 1.08 -2.62

**CC(=O)NC[C@](O)(C#N)CC(=O)O**

Energy above the relaxed shape: 1.80 eV

{"atoms": ["C", "C", "O", "N", "C", "C", "O", "C", "N", "C", "C", "O", "O", "H", "H", "H", "H", "H", "H", "H", "H", "H", "H"],
 "positions": [[-2.07, 0.77, -2.33], [-1.1, 0.03, -1.43], [-0.04, -0.37, -1.91], [-1.51, -0.1, -0.11], [-0.75, -0.95, 0.78], [0.28, -0.11, 1.5], [0.83, -0.99, 2.54], [-0.43, 0.99, 2.37], [-1.09, 1.69, 2.89], [1.32, 0.55, 0.67], [2.27, -0.35, -0.1], [2.34, -1.57, 0.25], [2.96, 0.13, -0.93], [-1.46, 1.53, -2.82], [-2.58, 0.1, -3.04], [-2.87, 1.19, -1.73], [-2.35, 0.3, 0.11], [-0.23, -1.74, 0.1], [-1.34, -1.45, 1.43], [1.49, -1.46, 2.04], [0.86, 1.23, -0.02], [1.97, 1.22, 1.33], [3.46, -0.53, -1.41]],
 "forces": [[-0.12, -0.05, 0.36], [-0.37, -0.03, -0.74], [-0.5, -0.08, 1.19], [2.57, -1.38, -2.13], [2.17, 0.87, -3.75], [-0.46, -0.72, 3.82], [-0.3, 1.24, -0.92], [5.87, -7.52, -6.17], [-5.39, 6.09, 4.6], [2.15, 1.78, -0.16], [-5.47, -6.96, 7.96], [-0.08, 2.42, -0.84], [4.35, 4.73, -6.11], [-0.61, -0.2, -0.11], [0.71, 0.18, 0.14], [0.0, 0.47, -0.03], [-2.06, 0.83, 0.85], [-0.56, 1.44, 1.33], [-1.82, -1.23, 2.12], [0.53, -0.61, -0.18], [-0.24, 0.3, -0.34], [-0.82, -0.94, -0.72], [0.43, -0.62, -0.16]]}

Bond to hydrogen, length, relaxed length, force on H away from its neighbour:
C1–H14 1.09 1.09 -0.43
C1–H15 1.10 1.09 -0.53
C1–H16 1.08 1.08 0.17
N4–H17 0.96 1.00 2.35
C5–H18 1.16 1.09 -2.00
C5–H19 1.01 1.09 3.04
O7–H20 0.95 0.97 0.76
C10–H21 1.07 1.08 0.51
C10–H22 1.14 1.09 -1.43
O13–H23 0.96 0.97 0.73